**Isomers (computed, gas phase, 298.15 K)**

C6H9NO3 (±0.8 kJ/mol)

isomer,ΔH relative to the lowest isomer listed (kJ/mol)
CC(=O)N/C(C)=C\C(=O)O,0.0
CC(=O)N/C(C)=C/C(=O)O,28.5

C12H21NO3S2 (±1.2 kJ/mol)

isomer,ΔH relative to the lowest isomer listed (kJ/mol)
CS(=O)(=O)[C@@H]1CCCC[C@@H]1NC(=O)[C@@H]1CCCS1,0.0
CS(=O)(=O)[C@@H]1CCCC[C@H]1NC(=O)[C@@H]1CCCS1,1.6
CS(=O)(=O)[C@@H]1CCCC[C@H]1NC(=O)[C@H]1CCCS1,2.4
CS(=O)(=O)[C@@H]1CCCC[C@@H]1NC(=O)[C@H]1CCCS1,2.6

C8H8F3NO4S (±3 kJ/mol)

isomer,ΔH relative to the lowest isomer listed (kJ/mol)
NS(=O)(=O)c1ccc(OC(F)(F)F)c(CO)c1,0.0
CC(=O)Nc1oc(C(F)(F)F)cc1S(C)(=O)=O,19.6
COc1ccc(S(N)(=O)=O)cc1OC(F)(F)F,32.4
CC(=O)Nc1cc(C(F)(F)F)c(S(C)(=O)=O)o1,38.0
O=S(=O)(NC1CC1)c1ccc(OC(F)(F)F)o1,186.6

C13H13N5O2S (±4 kJ/mol)

isomer,ΔH relative to the lowest isomer listed (kJ/mol)
Cc1ccc2ncc(S(=O)(=O)Nc3c[nH]nn3)c(C)c2c1,0.0
C#C[C@@H](NC)C(=O)Nc1cc(C(=O)Nc2ccsn2)c[nH]1,38.3
CS(=O)(=O)Cc1ccnc(CCc2cnc(C#N)nn2)c1,82.3
COc1[nH]ncc1Nc1cc2snnc2c(C(C)=O)c1C,84.0

C9H13ClO2 (±0.9 kJ/mol)

isomer,ΔH relative to the lowest isomer listed (kJ/mol)
O=C(/C=C/[C@@H](O)C1CCC1)CCl,0.0
O=C(/C=C\[C@@H](O)C1CCC1)CCl,3.0

C6H12O2Si (±0.8 kJ/mol)

isomer,ΔH relative to the lowest isomer listed (kJ/mol)
CC(=O)C/C=C\[C@@H](O)[SiH3],0.0
CC(=O)C/C=C/[C@@H](O)[SiH3],3.1